# Reaction energies, computed (gas phase, 298.15 K, from a machine-learned potential, ±3 kJ/mol)

| reaction | type | ΔH (kJ/mol) | Gibbs energy of reaction (kJ/mol) | log10 K |
| --- | --- | --- | --- | --- |
| O=C(O)c1ccc([N+](=O)[O-])o1 + nitric acid, O[N+](=O)[O-] -> O=C(O)c1cc([N+](=O)[O-])c([N+](=O)[O-])o1 + water, O | nitration of the aromatic ring with nitric acid | -63.4 | -58.2 | 10.2 |
| O=Cc1ccc(C=O)o1 + hydroxylamine, NO -> O=Cc1ccc(C=NO)o1 + water, O | oxime formation | -60.9 | -55.7 | 9.8 |
| O=Cc1ccc(Cl)o1 + hydroxylamine, NO -> ON=Cc1ccc(Cl)o1 + water, O | oxime formation | -58.2 | -51.4 | 9.0 |
| O=[N+]([O-])c1ccc(C(F)(F)F)o1 + chlorine, ClCl -> O=[N+]([O-])c1cc(Cl)c(C(F)(F)F)o1 + hydrogen chloride, Cl | chlorination of the aromatic ring | -92.5 | -90.2 | 15.8 |